**Computed geometry (gas phase, Å, at the energy minimum)**

23
C7H12N2O2
H -2.7310 0.1004 1.2506
N 2.4535 -1.0583 0.3906
H -2.1252 1.4848 -0.6912
H 1.0029 0.8706 -1.6495
C -0.6905 -0.0090 1.9895
C 0.0983 -0.6123 0.8057
O 1.8589 0.9991 1.1004
C -0.6394 -0.1047 -0.4745
N 0.0752 -0.6401 -2.6885
H 3.3892 -0.7393 0.2132
C -1.3463 1.1665 -0.0001
H -0.6162 1.9723 0.1005
H -1.3898 -0.8500 -0.7427
C -1.8676 0.7576 1.3720
C 0.2368 0.0970 -1.6623
H -1.0135 -0.7782 2.6879
O 0.9932 -0.2954 -3.6946
H 0.7445 -0.8835 -4.4106
H -0.0393 0.6829 2.5204
C 1.5399 -0.1359 0.7964
H -2.1775 1.6030 1.9830
H 2.1585 -1.9254 -0.0157
H 0.0855 -1.7022 0.8195
SMILES: NC(=O)[C@H]1CCC[C@H]1/C=N/O